**Vibrations (computed, gas phase, harmonic)**

**NC[C@@H]1C[C@H]2CC[C@@]12OC(F)(F)F, C8H12F3NO**

Harmonic vibrations (cm^-1): 42, 48, 76, 118, 140, 198, 215, 265, 287, 321, 374, 414, 426, 459, 497, 539, 630, 631, 685, 724, 745, 800, 848, 856, 880, 910, 927, 943, 986, 1000, 1033, 1055, 1083, 1110, 1121, 1148, 1171, 1185, 1204, 1208, 1227, 1240, 1262, 1269, 1276, 1291, 1295, 1313, 1326, 1327, 1374, 1434, 1480, 1489, 1504, 1510, 1664, 2991, 3056, 3066, 3073, 3077, 3080, 3117, 3129, 3142, 3149, 3510, 3594
Zero-point energy: 530 kJ/mol
Entropy at 298.15 K (vibrations below 60 cm^-1 counted as 60): 455.6 J/(mol K)
Rotational constants (GHz): 1.014, 0.755, 0.565

**NC[C@@H]1C[C@H]2CC[C@@]2(N(NCCO)C(N)=O)CO1, C11H22N4O3**

Harmonic vibrations (cm^-1): 42, 47, 63, 93, 106, 129, 143, 175, 195, 203, 212, 237, 241, 252, 280, 321, 350, 375, 384, 393, 400, 439, 467, 484, 491, 517, 537, 596, 607, 627, 672, 706, 723, 767, 794, 810, 832, 849, 869, 878, 896, 901, 909, 941, 963, 984, 1019, 1059, 1068, 1080, 1093, 1099, 1108, 1118, 1129, 1146, 1150, 1162, 1187, 1198, 1223, 1231, 1245, 1247, 1257, 1271, 1283, 1304, 1314, 1330, 1347, 1368, 1387, 1390, 1396, 1401, 1405, 1416, 1425, 1450, 1459, 1475, 1478, 1481, 1485, 1491, 1504, 1512, 1538, 1627, 1666, 1717, 2963, 2988, 3010, 3033, 3048, 3050, 3065, 3074, 3079, 3081, 3086, 3096, 3102, 3109, 3127, 3141, 3493, 3511, 3598, 3601, 3706, 3723
Zero-point energy: 923 kJ/mol
Entropy at 298.15 K (vibrations below 60 cm^-1 counted as 60): 558.7 J/(mol K)
Rotational constants (GHz): 0.570, 0.362, 0.260

**NC[C@@H]1C[C@H]2CC[C@]2(N(NCCO)C(N)=O)CO1, C11H22N4O3**

Harmonic vibrations (cm^-1): 44, 67, 78, 94, 104, 128, 145, 163, 168, 209, 218, 226, 243, 266, 283, 322, 350, 390, 400, 421, 431, 436, 472, 484, 516, 519, 524, 542, 587, 602, 620, 704, 744, 767, 779, 804, 836, 861, 878, 892, 912, 922, 932, 955, 985, 993, 1024, 1040, 1070, 1076, 1087, 1101, 1111, 1125, 1129, 1146, 1154, 1165, 1187, 1202, 1212, 1232, 1240, 1245, 1258, 1275, 1283, 1296, 1300, 1320, 1342, 1351, 1372, 1375, 1386, 1393, 1402, 1408, 1445, 1461, 1471, 1488, 1491, 1496, 1509, 1510, 1516, 1526, 1564, 1626, 1673, 1717, 3002, 3008, 3021, 3041, 3041, 3048, 3052, 3062, 3063, 3083, 3086, 3089, 3123, 3128, 3148, 3161, 3491, 3496, 3576, 3594, 3689, 3714
Zero-point energy: 924 kJ/mol
Entropy at 298.15 K (vibrations below 60 cm^-1 counted as 60): 556.4 J/(mol K)
Rotational constants (GHz): 0.603, 0.316, 0.274

**NC[C@@H]1C[C@@H]2CCC[C@H]2C[C@H]1NCc1ccccc1, C17H26N2**

Harmonic vibrations (cm^-1): 12, 22, 34, 64, 66, 102, 129, 149, 174, 205, 228, 252, 299, 319, 328, 337, 348, 377, 409, 412, 460, 478, 494, 545, 559, 616, 622, 628, 646, 710, 757, 773, 783, 807, 829, 858, 860, 882, 910, 914, 922, 926, 958, 973, 983, 987, 997, 1004, 1017, 1018, 1034, 1044, 1050, 1079, 1085, 1094, 1098, 1111, 1134, 1142, 1149, 1166, 1169, 1174, 1185, 1198, 1218, 1223, 1227, 1261, 1265, 1279, 1282, 1302, 1304, 1310, 1326, 1329, 1332, 1336, 1350, 1355, 1359, 1371, 1377, 1387, 1404, 1407, 1412, 1432, 1486, 1489, 1490, 1493, 1495, 1500, 1517, 1521, 1531, 1562, 1633, 1652, 1654, 2911, 2971, 2983, 2985, 2993, 3004, 3021, 3034, 3037, 3041, 3049, 3056, 3063, 3068, 3085, 3085, 3094, 3112, 3161, 3165, 3181, 3191, 3204, 3479, 3495, 3580
Zero-point energy: 1071 kJ/mol
Entropy at 298.15 K (vibrations below 60 cm^-1 counted as 60): 562.8 J/(mol K)
Rotational constants (GHz): 0.564, 0.230, 0.196